## Computed enthalpies of homolysis (gas phase, 298.15 K, ±2 kJ/mol)

### O=C(O)C1CCC(Br)C1

{"bond": "C-Br", "radicals_formed": "O=C(O)C1C[CH]CC1 + [Br]", "enthalpy_of_homolysis_kj_per_mol": 291.5}
{"bond": "C-H", "radicals_formed": "O=C(O)[C]1CCC(Br)C1 + [H]", "enthalpy_of_homolysis_kj_per_mol": 374.0}
{"bond": "C-C", "radicals_formed": "O=[C]O + BrC1C[CH]CC1", "enthalpy_of_homolysis_kj_per_mol": 375.9}
{"bond": "C-H", "radicals_formed": "O=C(O)C1C[CH]C(Br)C1 + [H]", "enthalpy_of_homolysis_kj_per_mol": 395.3}
{"bond": "C-H", "radicals_formed": "O=C(O)C1[CH]C(Br)CC1 + [H]", "enthalpy_of_homolysis_kj_per_mol": 396.2}
{"bond": "C-H", "radicals_formed": "O=C(O)C1CC[C](Br)C1 + [H]", "enthalpy_of_homolysis_kj_per_mol": 406.2}
{"bond": "C-H", "radicals_formed": "O=C(O)C1[CH]CC(Br)C1 + [H]", "enthalpy_of_homolysis_kj_per_mol": 413.1}
{"bond": "O-H", "radicals_formed": "[O]C(=O)C1CCC(Br)C1 + [H]", "enthalpy_of_homolysis_kj_per_mol": 458.7}
{"bond": "C-O", "radicals_formed": "O=[C]C1CCC(Br)C1 + [OH]", "enthalpy_of_homolysis_kj_per_mol": 458.7}

### O=C(O)C1CCC(C(F)(F)F)C1

{"bond": "C-H", "radicals_formed": "O=C(O)[C]1CCC(C(F)(F)F)C1 + [H]", "enthalpy_of_homolysis_kj_per_mol": 372.2}
{"bond": "C-C", "radicals_formed": "O=[C]O + FC(F)(F)C1C[CH]CC1", "enthalpy_of_homolysis_kj_per_mol": 373.1}
{"bond": "C-H", "radicals_formed": "O=C(O)C1[CH]CC(C(F)(F)F)C1 + [H]", "enthalpy_of_homolysis_kj_per_mol": 404.4}
{"bond": "C-H", "radicals_formed": "O=C(O)C1C[CH]C(C(F)(F)F)C1 + [H]", "enthalpy_of_homolysis_kj_per_mol": 406.4}
{"bond": "C-H", "radicals_formed": "O=C(O)C1[CH]C(C(F)(F)F)CC1 + [H]", "enthalpy_of_homolysis_kj_per_mol": 408.5}
{"bond": "C-H", "radicals_formed": "O=C(O)C1CC[C](C(F)(F)F)C1 + [H]", "enthalpy_of_homolysis_kj_per_mol": 409.3}
{"bond": "C-C", "radicals_formed": "O=C(O)C1C[CH]CC1 + F[C](F)F", "enthalpy_of_homolysis_kj_per_mol": 411.3}
{"bond": "C-O", "radicals_formed": "O=[C]C1CCC(C(F)(F)F)C1 + [OH]", "enthalpy_of_homolysis_kj_per_mol": 456.8}
{"bond": "O-H", "radicals_formed": "[O]C(=O)C1CCC(C(F)(F)F)C1 + [H]", "enthalpy_of_homolysis_kj_per_mol": 460.2}
{"bond": "C-F", "radicals_formed": "O=C(O)C1CCC([C](F)F)C1 + [F]", "enthalpy_of_homolysis_kj_per_mol": 534.4}

### O=C(O)C1CCC(C2CC2)C1

{"bond": "C-H", "radicals_formed": "O=C(O)[C]1CCC(C2CC2)C1 + [H]", "enthalpy_of_homolysis_kj_per_mol": 374.4}
{"bond": "C-C", "radicals_formed": "O=[C]O + [CH]1CCC(C2CC2)C1", "enthalpy_of_homolysis_kj_per_mol": 377.1}
{"bond": "C-H", "radicals_formed": "O=C(O)C1CC[C](C2CC2)C1 + [H]", "enthalpy_of_homolysis_kj_per_mol": 392.5}
{"bond": "C-C", "radicals_formed": "O=C(O)C1C[CH]CC1 + [CH]1CC1", "enthalpy_of_homolysis_kj_per_mol": 401.5}
{"bond": "C-H", "radicals_formed": "O=C(O)C1[CH]CC(C2CC2)C1 + [H]", "enthalpy_of_homolysis_kj_per_mol": 404.3}
{"bond": "C-H", "radicals_formed": "O=C(O)C1C[CH]C(C2CC2)C1 + [H]", "enthalpy_of_homolysis_kj_per_mol": 407.7}
{"bond": "C-H", "radicals_formed": "O=C(O)C1[CH]C(C2CC2)CC1 + [H]", "enthalpy_of_homolysis_kj_per_mol": 407.8}
{"bond": "C-H", "radicals_formed": "O=C(O)C1CCC([C]2CC2)C1 + [H]", "enthalpy_of_homolysis_kj_per_mol": 445.9}
{"bond": "C-H", "radicals_formed": "O=C(O)C1CCC(C2[CH]C2)C1 + [H]", "enthalpy_of_homolysis_kj_per_mol": 455.1}
{"bond": "O-H", "radicals_formed": "[O]C(=O)C1CCC(C2CC2)C1 + [H]", "enthalpy_of_homolysis_kj_per_mol": 456.4}
{"bond": "C-O", "radicals_formed": "O=[C]C1CCC(C2CC2)C1 + [OH]", "enthalpy_of_homolysis_kj_per_mol": 456.8}

### O=C(O)C1CCC(Cc2ccccc2)C1

{"bond": "C-C", "radicals_formed": "O=C(O)C1C[CH]CC1 + [CH2]c1ccccc1", "enthalpy_of_homolysis_kj_per_mol": 315.2}
{"bond": "C-H", "radicals_formed": "O=C(O)C1CCC([CH]c2ccccc2)C1 + [H]", "enthalpy_of_homolysis_kj_per_mol": 370.5}
{"bond": "C-H", "radicals_formed": "O=C(O)[C]1CCC(Cc2ccccc2)C1 + [H]", "enthalpy_of_homolysis_kj_per_mol": 370.8}
{"bond": "C-C", "radicals_formed": "O=[C]O + [CH]1CCC(Cc2ccccc2)C1", "enthalpy_of_homolysis_kj_per_mol": 376.1}
{"bond": "C-H", "radicals_formed": "O=C(O)C1CC[C](Cc2ccccc2)C1 + [H]", "enthalpy_of_homolysis_kj_per_mol": 400.6}
{"bond": "C-H", "radicals_formed": "O=C(O)C1[CH]CC(Cc2ccccc2)C1 + [H]", "enthalpy_of_homolysis_kj_per_mol": 405.1}
{"bond": "C-H", "radicals_formed": "O=C(O)C1[CH]C(Cc2ccccc2)CC1 + [H]", "enthalpy_of_homolysis_kj_per_mol": 406.8}
{"bond": "C-H", "radicals_formed": "O=C(O)C1C[CH]C(Cc2ccccc2)C1 + [H]", "enthalpy_of_homolysis_kj_per_mol": 408.0}
{"bond": "C-C", "radicals_formed": "[CH2]C1CCC(C(=O)O)C1 + [c]1ccccc1", "enthalpy_of_homolysis_kj_per_mol": 432.6}
{"bond": "O-H", "radicals_formed": "[O]C(=O)C1CCC(Cc2ccccc2)C1 + [H]", "enthalpy_of_homolysis_kj_per_mol": 456.7}
{"bond": "C-O", "radicals_formed": "O=[C]C1CCC(Cc2ccccc2)C1 + [OH]", "enthalpy_of_homolysis_kj_per_mol": 457.3}
{"bond": "C-H", "radicals_formed": "O=C(O)C1CCC(Cc2c[c]ccc2)C1 + [H]", "enthalpy_of_homolysis_kj_per_mol": 470.0}
{"bond": "C-H", "radicals_formed": "O=C(O)C1CCC(Cc2[c]cccc2)C1 + [H]", "enthalpy_of_homolysis_kj_per_mol": 471.2}
{"bond": "C-H", "radicals_formed": "O=C(O)C1CCC(Cc2cc[c]cc2)C1 + [H]", "enthalpy_of_homolysis_kj_per_mol": 472.0}